# Geometry (calculated, isolated molecules, Å, at the energy minimum)

## FC(F)[C@H]1C[C@@H]2NCS[C@]2(Cl)CN1, C7H11ClF2N2S

24
C7H11ClF2N2S
F -0.593 0.728 3.475
C -1.030 1.399 2.376
F -2.372 1.184 2.287
C -0.337 0.881 1.141
C -0.546 -0.619 0.954
C 0.083 -1.113 -0.341
N 1.540 -1.086 -0.307
C 2.007 -1.562 -1.601
S 0.948 -0.710 -2.824
C -0.241 -0.215 -1.542
Cl -1.926 -0.522 -2.069
C -0.096 1.273 -1.203
N -0.798 1.667 0.004
H -0.872 2.464 2.531
H 0.728 1.088 1.269
H -0.132 -1.177 1.795
H -1.616 -0.828 0.919
H -0.303 -2.115 -0.571
H 1.893 -1.676 0.437
H 3.044 -1.282 -1.769
H 1.888 -2.641 -1.734
H -0.440 1.868 -2.047
H 0.967 1.466 -1.060
H -1.796 1.527 -0.120

Rotational constants (GHz): 1.134, 0.415, 0.354

## Nc1c(Br)noc1O, C3H3BrN2O2

11
C3H3BrN2O2
N 0.593 0.941 1.101
C -0.050 0.122 0.149
C -1.408 -0.172 -0.144
Br -2.886 0.516 0.746
N -1.568 -1.004 -1.136
O -0.244 -1.304 -1.553
C 0.596 -0.630 -0.781
O 1.886 -0.794 -1.035
H 0.387 0.657 2.048
H 0.334 1.912 1.002
H 2.359 -0.244 -0.398

Rotational constants (GHz): 3.427, 0.834, 0.673